# Isomers (computed, isolated molecules, 298.15 K, machine-learned potential, ±1 kJ/mol)

## C10H10N2O3

isomer: enthalpy above the lowest of these (kJ/mol)
O=C1N[C@H](Cc2ccccc2)[C@@H]1[N+](=O)[O-]: 3.6
O=C1N[C@H](Cc2ccccc2)[C@H]1[N+](=O)[O-]: 0.0

## C7H13FN2O3S2

CS[C@]1(F)C[C@@H](S(C)(=O)=O)N[C@H]1C(N)=O: 15.7
CS[C@]1(F)C[C@H](S(C)(=O)=O)N[C@H]1C(N)=O: 6.3
CS[C@]1(F)C[C@H](S(C)(=O)=O)N[C@@H]1C(N)=O: 0.0
CS[C@]1(F)C[C@@H](S(C)(=O)=O)N[C@@H]1C(N)=O: 11.0